## Heats of reaction, computed (isolated molecules, 298.15 K, ±3 kJ/mol)

| reaction | heat of reaction (kJ/mol) | Gibbs energy of reaction (kJ/mol) |
| --- | --- | --- |
| CP(C)C1CC1C=CC(C)(C)C + hydrogen ([H][H]) -> CP(C)C1CC1CCC(C)(C)C | -113 | -76 |
| CP(C)C=CC1CC1OC(F)(F)F + water (O) -> CP(C)C(O)CC1CC1OC(F)(F)F | -26 | 23 |
| CP(C)C=CC1CC1c1ccc(F)cc1 + hydrogen chloride (Cl) -> CP(C)C(Cl)CC1CC1c1ccc(F)cc1 | -57 | -9 |
| CS(=O)C1CC1C=Cc1ccc(F)cc1 + bromine (BrBr) -> CS(=O)C1CC1C(Br)C(Br)c1ccc(F)cc1 | -112 | -60 |
| CSC1CC1C=CCCO + chlorine (ClCl) -> CSC1(Cl)CC1C=CCCO + hydrogen chloride (Cl) | -116 | -113 |
| CSC=CC1CC1 + hydrogen ([H][H]) -> CCCC=CSC | -154 | -120 |
| CSC=CC1CC1B(O)O + hydrogen chloride (Cl) -> CSC(Cl)CC1CC1B(O)O | -54 | -8 |
| CSC=CC1CC1Oc1ccccc1 + hydrogen ([H][H]) -> CSC=CC(C)COc1ccccc1 | -142 | -112 |
| C[Si](C)(C)C1CC1C=COC(F)(F)F + chlorine (ClCl) -> C[Si](C)(C)C1(Cl)CC1C=COC(F)(F)F + hydrogen chloride (Cl) | -122 | -118 |
| C[Si](C)(C)C=CC1CC1CC(=O)O + hydrogen bromide (Br) -> C[Si](C)(C)CC(Br)C1CC1CC(=O)O | -73 | -28 |